Acidities of N#CC(N)CC(F)F, calculated (gas phase, 298.15 K, from a machine-learned potential, ±0.5 kcal/mol)

ion formed	atom	deprotonation enthalpy (kcal/mol)
N#C[C-](N)CC(F)F	C	366.2
N#CC([NH-])CC(F)F	N	368.2